Calculated bond dissociation enthalpies (gas phase, 298.15 K, from a machine-learned potential, ±2 kJ/mol):

O=CCSCCCl:

{"bond": "C-S", "radicals_formed": "[CH2]C=O + [S]CCCl", "bond_dissociation_enthalpy_kj_per_mol": 278.7}
{"bond": "C-S", "radicals_formed": "O=CC[S] + [CH2]CCl", "bond_dissociation_enthalpy_kj_per_mol": 310.5}
{"bond": "C-C", "radicals_formed": "formyl radical ([CH]=O) + [CH2]SCCCl", "bond_dissociation_enthalpy_kj_per_mol": 317.0}
{"bond": "C-C", "radicals_formed": "[CH2]SCC=O + [CH2]Cl", "bond_dissociation_enthalpy_kj_per_mol": 341.2}
{"bond": "C-H", "radicals_formed": "O=C[CH]SCCCl + hydrogen atom ([H])", "bond_dissociation_enthalpy_kj_per_mol": 346.4}
{"bond": "C-Cl", "radicals_formed": "[CH2]CSCC=O + chlorine atom ([Cl])", "bond_dissociation_enthalpy_kj_per_mol": 346.9}
{"bond": "C-H", "radicals_formed": "O=[C]CSCCCl + hydrogen atom ([H])", "bond_dissociation_enthalpy_kj_per_mol": 377.5}
{"bond": "C-H", "radicals_formed": "O=CCS[CH]CCl + hydrogen atom ([H])", "bond_dissociation_enthalpy_kj_per_mol": 388.6}
{"bond": "C-H", "radicals_formed": "O=CCSC[CH]Cl + hydrogen atom ([H])", "bond_dissociation_enthalpy_kj_per_mol": 402.0}

O=CCSCCc1ccccc1:

{"bond": "C-S", "radicals_formed": "[CH2]C=O + [S]CCc1ccccc1", "bond_dissociation_enthalpy_kj_per_mol": 283.4}
{"bond": "C-C", "radicals_formed": "[CH2]SCC=O + benzyl radical ([CH2]c1ccccc1)", "bond_dissociation_enthalpy_kj_per_mol": 300.6}
{"bond": "C-S", "radicals_formed": "O=CC[S] + [CH2]Cc1ccccc1", "bond_dissociation_enthalpy_kj_per_mol": 319.8}
{"bond": "C-C", "radicals_formed": "formyl radical ([CH]=O) + [CH2]SCCc1ccccc1", "bond_dissociation_enthalpy_kj_per_mol": 321.3}
{"bond": "C-H", "radicals_formed": "O=C[CH]SCCc1ccccc1 + hydrogen atom ([H])", "bond_dissociation_enthalpy_kj_per_mol": 347.9}
{"bond": "C-H", "radicals_formed": "O=CCSC[CH]c1ccccc1 + hydrogen atom ([H])", "bond_dissociation_enthalpy_kj_per_mol": 368.1}
{"bond": "C-H", "radicals_formed": "O=[C]CSCCc1ccccc1 + hydrogen atom ([H])", "bond_dissociation_enthalpy_kj_per_mol": 374.2}
{"bond": "C-H", "radicals_formed": "O=CCS[CH]Cc1ccccc1 + hydrogen atom ([H])", "bond_dissociation_enthalpy_kj_per_mol": 395.6}
{"bond": "C-C", "radicals_formed": "[CH2]CSCC=O + phenyl radical ([c]1ccccc1)", "bond_dissociation_enthalpy_kj_per_mol": 427.8}
{"bond": "C-H", "radicals_formed": "O=CCSCCc1[c]cccc1 + hydrogen atom ([H])", "bond_dissociation_enthalpy_kj_per_mol": 470.8}
{"bond": "C-H", "radicals_formed": "O=CCSCCc1c[c]ccc1 + hydrogen atom ([H])", "bond_dissociation_enthalpy_kj_per_mol": 470.8}
{"bond": "C-H", "radicals_formed": "O=CCSCCc1cc[c]cc1 + hydrogen atom ([H])", "bond_dissociation_enthalpy_kj_per_mol": 472.3}